Heats of reaction (computed, gas phase, 298.15 K, ±0.03 eV):

reaction,type,ΔH (eV)
CCc1cocn1 + O[N+](=O)[O-] = CCc1coc([N+](=O)[O-])n1 + O,nitration of the aromatic ring with nitric acid,-0.861
CCc1cocn1 + C = CC + Cc1cocn1,exchange of groups with methane,0.109
CCc1nc(C=O)co1 + ClCl = CCc1nc(C=O)c(Cl)o1 + Cl,chlorination of the aromatic ring,-1.076
CCc1nc(C=O)co1 + O[N+](=O)[O-] = CCc1nc(C=O)c([N+](=O)[O-])o1 + O,nitration of the aromatic ring with nitric acid,-0.826
CCc1nc(CN)co1 + C = CC + Cc1nc(CN)co1,exchange of groups with methane,0.096
CCc1nc(CN)co1 + ClCl = NCc1coc(CCCl)n1 + Cl,chlorination of a saturated carbon,-1.203
CCc1nc(CO)co1 + O[N+](=O)[O-] = CCc1nc(CO)c([N+](=O)[O-])o1 + O,nitration of the aromatic ring with nitric acid,-1.057
CCc1nc(CO)co1 + ClCl = CC(Cl)c1nc(CO)co1 + Cl,chlorination of a saturated carbon,-1.194